## Computed isomers (gas phase, 298.15 K)

### C10H13NO3 (±3 kJ/mol)

isomer	relative enthalpy (kJ/mol)
C=C[C@H]1CO[C@H](C(=O)OC)[C@@H](C#N)C1	127
O=C(NC(CO)CO)c1ccccc1	0

### C8H15NO2 (±0.9 kJ/mol)

isomer	relative enthalpy (kJ/mol)
COCC(=O)/C=C\CN(C)C	5
COCC(=O)/C=C/CN(C)C	0

### C14H15NO2 (±1.1 kJ/mol)

isomer	relative enthalpy (kJ/mol)
CC[C@@H]1C=C[C@@H](c2ccc([N+](=O)[O-])cc2)C=C1	1
CC[C@@H]1C=C[C@H](c2ccc([N+](=O)[O-])cc2)C=C1	0

### C12H13N3OSi (±3 kJ/mol)

isomer	relative enthalpy (kJ/mol)
C#Cc1nc(C)ncc1C(=O)[Si](C)(C)CC#N	0
C#Cc1nnc2noc([Si](C)(C)C)c2c1C=C	269

### C14H13BO3 (±1.2 kJ/mol)

isomer	relative enthalpy (kJ/mol)
OB(O)c1cccc(/C=C/Oc2ccccc2)c1	4
OB(O)c1cccc(/C=C\Oc2ccccc2)c1	0

### C7H11NO3S (±0.9 kJ/mol)

isomer	relative enthalpy (kJ/mol)
C=C(C)CC(=O)/N=C\S(C)(=O)=O	0
C=C(C)CC(=O)/N=C/S(C)(=O)=O	2